# Electron affinities of radicals, computed (gas phase, 298.15 K, machine-learned potential, ±0.02 eV)

| radical | anion | electron affinity (eV) |
| --- | --- | --- |
| CCNC(=O)[C](C)N | CCNC(=O)[C-](C)N | 0.773 |
| CCCNC(=O)[CH]N | CCCNC(=O)[CH-]N | 0.988 |
| CCCNC(=O)C[NH] | CCCNC(=O)C[NH-] | 1.475 |
| CCNC(=O)C(C)[NH] | CCNC(=O)C(C)[NH-] | 1.496 |
| CCNC(=O)[C](N)C#N | CCNC(=O)[C-](N)C#N | 1.835 |
| CCNC(=O)C([NH])C#N | CCNC(=O)C([NH-])C#N | 2.286 |
| CCC[N]C(=O)CN | CCC[N-]C(=O)CN | 2.770 |
| CC[N]C(=O)C(C)N | CC[N-]C(=O)C(C)N | 2.797 |
| CC[N]C(=O)C(N)C#N | CC[N-]C(=O)C(N)C#N | 3.353 |